# Heats of reaction, calculated (gas phase, 298.15 K, ±3 kJ/mol)

reaction	type	reaction enthalpy (kJ/mol)	ΔG (kJ/mol)
Oc1ccnc(C(F)(F)F)c1 + nitric acid (O[N+](=O)[O-]) ⇌ O=[N+]([O-])c1cc(O)cc(C(F)(F)F)n1 + water (O)	nitration of the aromatic ring with nitric acid	-111.0	-105.1
Oc1ccnc(C(F)(F)F)c1 + chlorine (ClCl) ⇌ Oc1ccnc(C(F)(F)F)c1Cl + hydrogen chloride (Cl)	chlorination of the aromatic ring	-109.2	-105.9
Oc1ccnc(C(F)(F)F)c1 + chlorine (ClCl) ⇌ Oc1cc(Cl)nc(C(F)(F)F)c1 + hydrogen chloride (Cl)	chlorination of the aromatic ring	-123.8	-121.5
Oc1ccnc(C(F)(F)F)c1 + nitric acid (O[N+](=O)[O-]) ⇌ O=[N+]([O-])c1cnc(C(F)(F)F)cc1O + water (O)	nitration of the aromatic ring with nitric acid	-125.2	-117.6
Oc1ccnc(C2CC2)c1 + chlorine (ClCl) ⇌ Oc1cc(Cl)nc(C2CC2)c1 + hydrogen chloride (Cl)	chlorination of the aromatic ring	-122.5	-120.4
Oc1ccnc(C2CC2)c1 + nitric acid (O[N+](=O)[O-]) ⇌ O=[N+]([O-])c1c(O)ccnc1C1CC1 + water (O)	nitration of the aromatic ring with nitric acid	-117.1	-108.6
Oc1ccnc(C2CC2)c1 + nitric acid (O[N+](=O)[O-]) ⇌ O=[N+]([O-])c1cc(O)cc(C2CC2)n1 + water (O)	nitration of the aromatic ring with nitric acid	-115.8	-110.2
Oc1ccnc(C2CC2)c1 + chlorine (ClCl) ⇌ Oc1ccnc(C2CC2)c1Cl + hydrogen chloride (Cl)	chlorination of the aromatic ring	-124.3	-121.3
Oc1ccnc(C2CC2)c1 + chlorine (ClCl) ⇌ Oc1ccnc(C2CC2Cl)c1 + hydrogen chloride (Cl)	chlorination of a saturated carbon	-119.2	-117.1
Oc1ccnc(C2CC2)c1 + chlorine (ClCl) ⇌ Oc1ccnc(C2(Cl)CC2)c1 + hydrogen chloride (Cl)	chlorination of a saturated carbon	-119.9	-115.9
Oc1ccnc(C2CC2)c1 + hydrogen ([H][H]) ⇌ CCCc1cc(O)ccn1	opening of the three-membered ring with hydrogen	-142.9	-110.8
Oc1ccnc(C2CC2)c1 + hydrogen ([H][H]) ⇌ CC(C)c1cc(O)ccn1	opening of the three-membered ring with hydrogen	-148.6	-115.7
Oc1ccnc(F)c1 + nitric acid (O[N+](=O)[O-]) ⇌ O=[N+]([O-])c1c(O)ccnc1F + water (O)	nitration of the aromatic ring with nitric acid	-105.5	-98.0
Oc1ccnc(F)c1 + chlorine (ClCl) ⇌ Oc1ccnc(F)c1Cl + hydrogen chloride (Cl)	chlorination of the aromatic ring	-115.0	-112.3
Oc1ccnc(F)c1 + nitric acid (O[N+](=O)[O-]) ⇌ O=[N+]([O-])c1cc(O)cc(F)n1 + water (O)	nitration of the aromatic ring with nitric acid	-113.1	-107.5
Oc1ccnc(F)c1 + chlorine (ClCl) ⇌ Oc1cc(F)nc(Cl)c1 + hydrogen chloride (Cl)	chlorination of the aromatic ring	-123.8	-121.8
Sc1cc(Cc2ccccc2)ccn1 + methane (C) ⇌ toluene (Cc1ccccc1) + Cc1ccnc(S)c1	exchange of groups with methane	9.8	-6.1
Sc1cc(Cc2ccccc2)ccn1 + chlorine (ClCl) ⇌ Sc1cc(C(Cl)c2ccccc2)ccn1 + hydrogen chloride (Cl)	chlorination of a saturated carbon	-114.9	-111.7
Sc1cc(Cc2ccccc2)ccn1 + nitric acid (O[N+](=O)[O-]) ⇌ O=[N+]([O-])c1cnc(S)cc1Cc1ccccc1 + water (O)	nitration of the aromatic ring with nitric acid	-113.2	-106.4
Sc1cc(Cc2ccccc2)ccn1 + chlorine (ClCl) ⇌ Sc1cc(Cc2ccc(Cl)cc2)ccn1 + hydrogen chloride (Cl)	chlorination of the aromatic ring	-122.3	-119.2
Sc1cc(Cc2ccccc2)ccn1 + chlorine (ClCl) ⇌ Sc1cc(Cc2cccc(Cl)c2)ccn1 + hydrogen chloride (Cl)	chlorination of the aromatic ring	-122.8	-119.4
Sc1cc(Cc2ccccc2)ccn1 + nitric acid (O[N+](=O)[O-]) ⇌ O=[N+]([O-])c1ccc(Cc2ccnc(S)c2)cc1 + water (O)	nitration of the aromatic ring with nitric acid	-126.9	-119.8